Geometry and vibrations of O=S(=O)(Nc1ccccc1)c1cc(C[C@@H](O)CO)ccc1O, C15H17NO5S (calculated, isolated molecules, Å, at the energy minimum)

39
C15H17NO5S
H 0.195 3.098 2.539
C -2.779 0.662 -1.483
O -1.653 2.176 2.424
C -0.038 1.038 -1.280
C -1.934 -0.124 -2.266
C -2.259 1.606 -0.616
H -0.052 -2.914 -2.182
O 1.834 -0.313 -3.065
C 1.179 -2.177 -0.708
C 0.749 -2.464 1.644
C 0.323 -2.552 0.324
H -0.160 0.256 1.536
H 1.035 1.165 -1.232
C -0.324 2.354 1.928
C -0.551 0.073 -2.151
H 3.112 -1.425 -1.236
H 2.336 -1.884 2.964
C -0.316 2.819 0.470
H 1.389 1.068 1.779
H 0.081 -2.753 2.443
H 3.854 -1.224 1.122
H -0.507 0.748 3.813
C 2.864 -1.596 0.901
O -0.078 -1.451 -4.186
H -0.878 3.753 0.408
C -0.879 1.815 -0.499
H -3.845 0.517 -1.581
O 0.395 0.661 3.494
H -1.831 -1.343 -3.715
H -2.016 3.035 2.646
C 0.358 1.018 2.126
O -2.502 -1.034 -3.084
N 0.748 -2.306 -2.061
S 0.573 -0.964 -3.001
H -0.674 -2.906 0.092
C 2.018 -1.978 1.937
H -2.935 2.197 -0.015
C 2.457 -1.702 -0.424
H 0.715 3.051 0.195

Vibrational wavenumbers, cm⁻¹: 15, 29, 44, 59, 63, 76, 110, 118, 133, 160, 174, 223, 253, 267, 272, 287, 302, 329, 350, 373, 384, 386, 415, 427, 446, 468, 498, 503, 510, 535, 561, 576, 622, 626, 654, 674, 692, 705, 723, 747, 765, 780, 843, 848, 852, 870, 891, 908, 916, 926, 935, 980, 986, 996, 1006, 1020, 1049, 1067, 1088, 1090, 1102, 1106, 1154, 1176, 1177, 1185, 1196, 1227, 1232, 1248, 1262, 1281, 1295, 1302, 1305, 1340, 1348, 1379, 1382, 1388, 1398, 1422, 1427, 1457, 1479, 1487, 1504, 1506, 1532, 1535, 1630, 1642, 1649, 1665, 3023, 3036, 3040, 3083, 3106, 3174, 3191, 3191, 3195, 3200, 3211, 3215, 3222, 3555, 3610, 3815, 3853
Zero-point energy: 811.9 kJ/mol
Entropy at 298.15 K (vibrations below 60 cm^-1 counted as 60): 611.7 J/(mol K)
Rotational constants (GHz): 0.345, 0.248, 0.176